# Starfish cut from magnesium oxide, Mg13O13, heated, 1.5 ps at each temperature, computed

{"temperature (K)": "300", "bonds left from before heating": "98%", "pieces": "1", "outcome": "bends but holds"}
{"temperature (K)": "700", "bonds left from before heating": "92%", "pieces": "1", "outcome": "bends but holds"}
{"temperature (K)": "1100", "bonds left from before heating": "80%", "pieces": "1", "outcome": "rearranges"}
{"temperature (K)": "1600", "bonds left from before heating": "78%", "pieces": "1", "outcome": "rearranges"}
{"temperature (K)": "2200", "bonds left from before heating": "70%", "pieces": "1", "outcome": "rearranges"}

Relaxed (Å):
O -2.60 1.35 1.19
O -2.08 -2.03 2.28
Mg -2.65 -0.59 1.31
O -1.78 -0.56 -0.50
Mg -2.65 1.24 -0.75
O -2.08 2.01 -2.31
Mg -0.68 -1.70 -1.51
O 0.50 -2.19 0.00
Mg -0.33 -1.91 1.80
O 0.50 -0.26 -2.18
Mg 0.37 -0.10 -0.09
O 0.30 0.03 1.91
Mg -0.33 1.56 -2.12
O 0.30 1.91 -0.21
Mg -0.76 1.64 1.45
Mg 2.41 -2.06 -0.06
Mg 2.41 -0.31 -2.04
O 2.44 -0.04 -0.04
Mg 2.23 0.21 1.95
Mg 2.23 1.97 -0.04
Mg 4.37 -3.10 -2.74
O 3.19 -2.08 -1.84
O 2.83 2.05 1.81
Mg 4.02 3.07 2.71
O 5.56 -4.17 -3.69
O 5.26 4.10 3.63